# Heats of reaction, computed (gas phase, 298.15 K, ±2 to 4 kJ/mol)

| reaction | type | heat of reaction (kJ/mol) | ΔG (kJ/mol) |
| --- | --- | --- | --- |
| CSCOC(=O)CC1CC1 + C -> CC1CC1 + CSCOC(C)=O | exchange of groups with methane | 11 | -1 |
| CSCOC(=O)CC1CC1 + [H][H] -> CSCOC(=O)CC(C)C | opening of the three-membered ring with hydrogen | -158 | -124 |
| CSCOC(=O)CC1CC1 + O -> CSCO + O=C(O)CC1CC1 | hydrolysis of the C(=O)-O bond | 9 | 1 |
| CSCOC(=O)CC1CC1 + OO -> CS(=O)COC(=O)CC1CC1 + O | oxidation of the sulfur atom with hydrogen peroxide | -205 | -198 |
| CSCOC(=O)CC1CC1 + C -> CCC1CC1 + CSCOC=O | exchange of groups with methane | 44 | 33 |
| CSCOC(=O)CC1CC1 + [H][H] -> CCCCC(=O)OCSC | opening of the three-membered ring with hydrogen | -153 | -120 |
| CSCOC(=O)CC1CC1 + ClCl -> CSC(Cl)OC(=O)CC1CC1 + Cl | chlorination of a saturated carbon | -116 | -114 |
| CSCOC(=O)CC1CC1 + ClCl -> CSCOC(=O)CC1CC1Cl + Cl | chlorination of a saturated carbon | -116 | -114 |
| CS(=O)CC(=O)OC(=O)Cc1ccc(N)cc1 + ClCl -> Nc1ccc(CC(=O)OC(=O)CS(=O)CCl)cc1 + Cl | chlorination of a saturated carbon | -105 | -102 |
| CS(=O)CC(=O)OC(=O)Cc1ccc(N)cc1 + ClCl -> CS(=O)C(Cl)C(=O)OC(=O)Cc1ccc(N)cc1 + Cl | chlorination of a saturated carbon | -99 | -97 |
| CS(=O)CC(=O)OC(=O)Cc1ccc(N)cc1 + O[N+](=O)[O-] -> CS(=O)CC(=O)OC(=O)Cc1ccc(N)cc1[N+](=O)[O-] + O | nitration of the aromatic ring with nitric acid | -108 | -102 |
| CS(=O)CC(=O)OC(=O)Cc1ccc(N)cc1 + ClCl -> CS(=O)CC(=O)OC(=O)Cc1ccc(N)c(Cl)c1 + Cl | chlorination of the aromatic ring | -131 | -127 |
| CS(=O)CC(=O)OC(=O)Cc1ccc(N)cc1 + O -> CS(=O)CC(=O)O + Nc1ccc(CC(=O)O)cc1 | hydrolysis of the C(=O)-O bond | -42 | -52 |
| CS(=O)CC(=O)OC(=O)Cc1ccc(N)cc1 + C -> CC(=O)OC(=O)CS(C)=O + Cc1ccc(N)cc1 | exchange of groups with methane | 9 | -8 |
| CS(=O)CC(=O)OC(=O)Cc1ccc(N)cc1 + C -> CCS(C)=O + Nc1ccc(CC(=O)OC=O)cc1 | exchange of groups with methane | 26 | 9 |
| CS(=O)CC(=O)OC(=O)Cc1ccc(N)cc1 + ClCl -> CS(=O)CC(=O)OC(=O)Cc1ccc(N)cc1Cl + Cl | chlorination of the aromatic ring | -122 | -120 |
| O=C1CC(c2ccccc2)CCN1Cl + ClCl -> O=C1CC(c2cccc(Cl)c2)CCN1Cl + Cl | chlorination of the aromatic ring | -121 | -121 |
| O=C1CC(c2ccccc2)CCN1Cl + ClCl -> O=C1CC(c2ccc(Cl)cc2)CCN1Cl + Cl | chlorination of the aromatic ring | -122 | -120 |
| O=C1CC(c2ccccc2)CCN1Cl + ClCl -> O=C1CC(c2ccccc2)CC(Cl)N1Cl + Cl | chlorination of a saturated carbon | -130 | -129 |
| O=C1CC(c2ccccc2)CCN1Cl + O[N+](=O)[O-] -> O=C1CC(c2cccc([N+](=O)[O-])c2)CCN1Cl + O | nitration of the aromatic ring with nitric acid | -127 | -120 |
| O=C1CC(c2ccccc2)CCN1Cl + ClCl -> O=C1CC(c2ccccc2)C(Cl)CN1Cl + Cl | chlorination of a saturated carbon | -120 | -119 |
| O=C1CC(c2ccccc2)CCN1Cl + O[N+](=O)[O-] -> O=C1CC(c2ccc([N+](=O)[O-])cc2)CCN1Cl + O | nitration of the aromatic ring with nitric acid | -125 | -120 |
| CP(C)C=NOC(=O)CCl + C -> CCCl + CP(C)C=NOC=O | exchange of groups with methane | 10 | -1 |
| CP(C)C=NOC(=O)CCl + ClCl -> CP(C)C=NOC(=O)C(Cl)Cl + Cl | chlorination of a saturated carbon | -100 | -99 |
| CP(C)C=NOC(=O)CCl + [H][H] -> CP(C)CNOC(=O)CCl | hydrogenation of the C=N bond | -78 | -43 |
| CP(C)C=NOC(=O)CCl + O -> CP(C)C=NOC(=O)CO + Cl | exchange of chlorine for hydroxyl | 1 | 3 |
| CP(C)C=NOC(=O)CCl + ClCl -> CP(C=NOC(=O)CCl)CCl + Cl | chlorination of a saturated carbon | -108 | -105 |
| CP(C)C=NOC(=O)CCl + C -> CC(=O)ON=CP(C)C + CCl | exchange of groups with methane | -6 | -16 |
| CC(C)(C)C(CC(F)(F)F)C(=O)NCC1CC1 + [H][H] -> CC(C)CNC(=O)C(CC(F)(F)F)C(C)(C)C | opening of the three-membered ring with hydrogen | -161 | -126 |
| CC(C)(C)C(CC(F)(F)F)C(=O)NCC1CC1 + ClCl -> CC(C)(C)C(C(=O)NCC1CC1)C(Cl)C(F)(F)F + Cl | chlorination of a saturated carbon | -86 | -80 |
| CC(C)(C)C(CC(F)(F)F)C(=O)NCC1CC1 + [H][H] -> CCCCNC(=O)C(CC(F)(F)F)C(C)(C)C | opening of the three-membered ring with hydrogen | -152 | -119 |
| CC(C)(C)C(CC(F)(F)F)C(=O)NCC1CC1 + C -> CC(CC(F)(F)F)C(C)(C)C + O=CNCC1CC1 | exchange of groups with methane | 45 | 33 |
| CC(C)(C)C(CC(F)(F)F)C(=O)NCC1CC1 + ClCl -> CC(C)(C)C(CC(F)(F)F)C(=O)NCC1CC1Cl + Cl | chlorination of a saturated carbon | -115 | -112 |
| CC(C)(C)C(CC(F)(F)F)C(=O)NCC1CC1 + O -> CC(C)(C)C(CC(F)(F)F)C(=O)O + NCC1CC1 | hydrolysis of the C(=O)-N bond | 33 | 25 |
| COC=CCCCO + Br -> COCC(Br)CCCO | addition of hydrogen bromide to the C=C bond | -55 | -9 |
| COC=CCCCO + C=CC=C -> COC1CC=CCC1CCCO | Diels-Alder reaction with 1,3-butadiene | -152 | -86 |
| COC=CCCCO + C -> CCCC=COC + CO | exchange of groups with methane | 30 | 20 |
| COC=CCCCO + O -> COC(O)CCCCO | addition of water to the C=C bond | -55 | -5 |
| COC=CCCCO -> C=CCC=COC + O | loss of water | 42 | -6 |
| COC=CCCCO + ClCl -> COC=CCCC(O)Cl + Cl | chlorination of a saturated carbon | -141 | -137 |
| COC=CCCCO + O -> COCC(O)CCCO | addition of water to the C=C bond | -35 | 18 |
| COC=CCCCO + Cl -> COCC(Cl)CCCO | addition of hydrogen chloride to the C=C bond | -46 | -4 |
| CSCC(=O)CC(F)(F)F + C#N -> CSCC(O)(C#N)CC(F)(F)F | addition of hydrogen cyanide to the carbonyl group | -45 | 5 |
| CSCC(=O)CC(F)(F)F + NO -> CSCC(CC(F)(F)F)=NO + O | oxime formation | -52 | -44 |
| CSCC(=O)CC(F)(F)F + C -> CCC(F)(F)F + CSCC=O | exchange of groups with methane | 21 | 11 |
| CSCC(=O)CC(F)(F)F + C -> CC(=O)CC(F)(F)F + CSC | exchange of groups with methane | 13 | 5 |
| CSCC(=O)CC(F)(F)F + CN -> CN=C(CSC)CC(F)(F)F + O | imine formation with methylamine | -10 | -5 |
| CSCC(=O)CC(F)(F)F + [H][H] -> CSCC(O)CC(F)(F)F | hydrogenation of the C=O bond | -74 | -36 |
| CSCC(=O)CC(F)(F)F + OO -> CS(=O)CC(=O)CC(F)(F)F + O | oxidation of the sulfur atom with hydrogen peroxide | -216 | -208 |
| CSCC(=O)CC(F)(F)F + O -> CSCC(O)(O)CC(F)(F)F | hydration of the carbonyl group | -32 | 20 |
| CC(=O)OC=CCC(=O)O + C=CC=C -> CC(=O)OC1CC=CCC1CC(=O)O | Diels-Alder reaction with 1,3-butadiene | -179 | -114 |
| CC(=O)OC=CCC(=O)O + ClCl -> O=C(O)CC=COC(=O)CCl + Cl | chlorination of a saturated carbon | -93 | -89 |
| CC(=O)OC=CCC(=O)O + Cl -> CC(=O)OC(Cl)CCC(=O)O | addition of hydrogen chloride to the C=C bond | -67 | -21 |
| CC(=O)OC=CCC(=O)O + O -> CC(=O)O + O=C(O)CC=CO | hydrolysis of the C(=O)-O bond | -8 | -10 |
| CC(=O)OC=CCC(=O)O + CN -> CNC(=O)CC=COC(C)=O + O | condensation of the acid with methylamine | -24 | -22 |
| CC(=O)OC=CCC(=O)O + Cl -> CC(=O)OCC(Cl)CC(=O)O | addition of hydrogen chloride to the C=C bond | -59 | -9 |
| CC(=O)OC=CCC(=O)O + O -> CC(=O)OC(O)CCC(=O)O | addition of water to the C=C bond | -83 | -33 |
| CC(=O)OC=CCC(=O)O + C -> C=COC(C)=O + CCC(=O)O | exchange of groups with methane | 14 | 4 |
| CC(C)(Cc1ccccc1)[N+](=O)[O-] + C -> CC(C)(C)[N+](=O)[O-] + Cc1ccccc1 | exchange of groups with methane | 13 | -1 |
| CC(C)(Cc1ccccc1)[N+](=O)[O-] + ClCl -> CC(C)(Cc1cccc(Cl)c1)[N+](=O)[O-] + Cl | chlorination of the aromatic ring | -123 | -121 |
| CC(C)(Cc1ccccc1)[N+](=O)[O-] + ClCl -> CC(C)(C(Cl)c1ccccc1)[N+](=O)[O-] + Cl | chlorination of a saturated carbon | -112 | -108 |
| CC(C)(Cc1ccccc1)[N+](=O)[O-] + O[N+](=O)[O-] -> CC(C)(Cc1cccc([N+](=O)[O-])c1)[N+](=O)[O-] + O | nitration of the aromatic ring with nitric acid | -128 | -121 |
| CC(C)(Cc1ccccc1)[N+](=O)[O-] + C -> CC + CC(Cc1ccccc1)[N+](=O)[O-] | exchange of groups with methane | 24 | 17 |
| CC(C)(Cc1ccccc1)[N+](=O)[O-] + O[N+](=O)[O-] -> CC(C)(Cc1ccccc1[N+](=O)[O-])[N+](=O)[O-] + O | nitration of the aromatic ring with nitric acid | -117 | -110 |
| CC(C)(Cc1ccccc1)[N+](=O)[O-] + ClCl -> CC(CCl)(Cc1ccccc1)[N+](=O)[O-] + Cl | chlorination of a saturated carbon | -113 | -110 |
| CC(C)(Cc1ccccc1)[N+](=O)[O-] + 3 [H][H] -> CC(C)(N)Cc1ccccc1 + 2 O | reduction of the nitro group with hydrogen | -430 | -417 |
| Sc1cocc1C1CC1 + [H][H] -> CCCc1cocc1S | opening of the three-membered ring with hydrogen | -152 | -118 |
| Sc1cocc1C1CC1 + ClCl -> Sc1c(C2CC2)coc1Cl + Cl | chlorination of the aromatic ring | -111 | -110 |
| Sc1cocc1C1CC1 + O[N+](=O)[O-] -> O=[N+]([O-])c1occ(S)c1C1CC1 + O | nitration of the aromatic ring with nitric acid | -100 | -94 |
| Sc1cocc1C1CC1 + ClCl -> Sc1coc(Cl)c1C1CC1 + Cl | chlorination of the aromatic ring | -111 | -109 |
| Sc1cocc1C1CC1 + ClCl -> Sc1cocc1C1CC1Cl + Cl | chlorination of a saturated carbon | -118 | -114 |
| Sc1cocc1C1CC1 + ClCl -> Sc1cocc1C1(Cl)CC1 + Cl | chlorination of a saturated carbon | -121 | -117 |
| Sc1cocc1C1CC1 + [H][H] -> CC(C)c1cocc1S | opening of the three-membered ring with hydrogen | -153 | -118 |
| Sc1cocc1C1CC1 + O[N+](=O)[O-] -> O=[N+]([O-])c1occ(C2CC2)c1S + O | nitration of the aromatic ring with nitric acid | -115 | -107 |